**Calculated geometry of COC(=O)c1cscc1C(F)(F)F, C7H5F3O2S (isolated molecules, Å, at the energy minimum)**

Rotational constants (GHz): 0.839, 0.701, 0.410

18
COC(=O)c1cscc1C(F)(F)F C7H5F3O2S
O -0.218 1.501 -0.330
C -0.299 2.931 -0.385
C 0.203 -2.703 0.207
H -0.858 3.307 0.467
F -1.055 -2.296 -2.094
H -0.810 3.154 -1.314
C -0.053 -1.418 -0.179
C 1.029 -1.078 1.842
C 0.366 1.019 0.766
F -1.907 -0.490 -1.305
H 0.699 3.361 -0.378
O 0.802 1.705 1.658
C -0.756 -1.144 -1.475
F -0.007 -0.436 -2.323
S 1.017 -2.771 1.703
H -0.052 -3.602 -0.325
H 1.470 -0.579 2.688
C 0.429 -0.463 0.777